**Proton affinities (computed, isolated molecules, 298.15 K, from a machine-learned potential, ±0.5 kcal/mol)**

C=CCC(=O)C=CC(O)c1ccc(OC)cc1:

| ion formed | atom | proton affinity (kcal/mol) |
| --- | --- | --- |
| C=CCC(=[OH+])C=CC(O)c1ccc(OC)cc1 | O | 218.9 |
| C=CCC(=O)C=CC(O)c1ccc([OH+]C)cc1 | O | 190.9 |

C=CCC(=O)C=CCO:

| ion formed | atom | proton affinity (kcal/mol) |
| --- | --- | --- |
| C=CCC(=[OH+])C=CCO | O | 212.0 |

C=CCC(O)C=CC(=O)c1cccs1:

| ion formed | atom | proton affinity (kcal/mol) |
| --- | --- | --- |
| C=CCC(O)C=CC(=[OH+])c1cccs1 | O | 216.2 |

C=CCC(O)C=CC=O:

| ion formed | atom | proton affinity (kcal/mol) |
| --- | --- | --- |
| C=CCC(O)C=CC=[OH+] | O | 201.9 |

CC#CC(=O)C=CC(O)C(F)F:

| ion formed | atom | proton affinity (kcal/mol) |
| --- | --- | --- |
| CC#CC(=[OH+])C=CC(O)C(F)F | O | 205.6 |

CC#CC(O)C=CC(=O)CC:

| ion formed | atom | proton affinity (kcal/mol) |
| --- | --- | --- |
| CC#CC(O)C=CC(=[OH+])CC | O | 208.2 |